**Computed conformers (gas phase, atoms numbered as in the SMILES, hydrogens last, ±0.4 kJ/mol)**

**CC(C)C[Si@@](C)(CN[C@@H]1CCCCCCN1)CO[C@@H]1CC[C@H]1CO**

{"conformer": "1", "shape": "C1-C2-C4-Si5 174°; C2-C4-Si5-C6 -36°; C4-Si5-C7-N8 -180°; Si5-C7-N8-C9 -168°; C7-N8-C9-C10 -176°; hydrogen bond N8-H···O18 2.19 Å", "delta_e_kj_per_mol": 0.00}
{"conformer": "2", "shape": "C1-C2-C4-Si5 162°; C2-C4-Si5-C6 -55°; C4-Si5-C7-N8 49°; Si5-C7-N8-C9 -163°; C7-N8-C9-C10 -83°; hydrogen bond O24-H···N16 2.04 Å", "delta_e_kj_per_mol": 0.99}
{"conformer": "3", "shape": "C1-C2-C4-Si5 175°; C2-C4-Si5-C6 83°; C4-Si5-C7-N8 151°; Si5-C7-N8-C9 65°; C7-N8-C9-C10 -178°", "delta_e_kj_per_mol": 19.73}
{"conformer": "4", "shape": "C1-C2-C4-Si5 63°; C2-C4-Si5-C6 -82°; C4-Si5-C7-N8 57°; Si5-C7-N8-C9 174°; C7-N8-C9-C10 50°", "delta_e_kj_per_mol": 21.69}
{"conformer": "5", "shape": "C1-C2-C4-Si5 174°; C2-C4-Si5-C6 -39°; C4-Si5-C7-N8 166°; Si5-C7-N8-C9 -167°; C7-N8-C9-C10 -66°", "delta_e_kj_per_mol": 23.31}

**CC(C)C[Si@@](C)(CN[C@@H]1CCCCCCN1)CO[C@H]1CC[C@@H]1CO**

{"conformer": "1", "shape": "C1-C2-C4-Si5 -59°; C2-C4-Si5-C6 87°; C4-Si5-C7-N8 70°; Si5-C7-N8-C9 -176°; C7-N8-C9-C10 -167°; hydrogen bond N8-H···O18 2.23 Å", "delta_e_kj_per_mol": 0.00}
{"conformer": "2", "shape": "C1-C2-C4-Si5 60°; C2-C4-Si5-C6 -85°; C4-Si5-C7-N8 -178°; Si5-C7-N8-C9 179°; C7-N8-C9-C10 -161°", "delta_e_kj_per_mol": 0.41}
{"conformer": "3", "shape": "C1-C2-C4-Si5 76°; C2-C4-Si5-C6 -65°; C4-Si5-C7-N8 44°; Si5-C7-N8-C9 73°; C7-N8-C9-C10 -153°", "delta_e_kj_per_mol": 0.55}
{"conformer": "4", "shape": "C1-C2-C4-Si5 -63°; C2-C4-Si5-C6 86°; C4-Si5-C7-N8 -66°; Si5-C7-N8-C9 -173°; C7-N8-C9-C10 -74°", "delta_e_kj_per_mol": 4.89}
{"conformer": "5", "shape": "C1-C2-C4-Si5 -74°; C2-C4-Si5-C6 50°; C4-Si5-C7-N8 67°; Si5-C7-N8-C9 179°; C7-N8-C9-C10 -78°", "delta_e_kj_per_mol": 6.05}

**CCC[C@@]1(S)CNC[C@H]2CNC[C@@H]21**

{"conformer": "1", "shape": "C1-C2-C3-C4 179°; C2-C3-C4-S5 173°; C3-C4-S5-H21 156°; C3 on C4 equatorial; S5 on C4 axial; C10 on C9 equatorial; C12 on C13 equatorial", "delta_e_kj_per_mol": 0.00}
{"conformer": "2", "shape": "C1-C2-C3-C4 179°; C2-C3-C4-S5 -65°; C3-C4-S5-H21 70°; C3 on C4 equatorial; S5 on C4 axial; C10 on C9 equatorial; C12 on C13 equatorial", "delta_e_kj_per_mol": 1.45}
{"conformer": "3", "shape": "C1-C2-C3-C4 179°; C2-C3-C4-S5 174°; C3-C4-S5-H21 46°; C3 on C4 equatorial; S5 on C4 axial; C10 on C9 equatorial; C12 on C13 equatorial", "delta_e_kj_per_mol": 2.49}
{"conformer": "4", "shape": "C1-C2-C3-C4 178°; C2-C3-C4-S5 -63°; C3-C4-S5-H21 -35°; C3 on C4 equatorial; S5 on C4 axial; C10 on C9 equatorial; C12 on C13 equatorial", "delta_e_kj_per_mol": 4.15}
{"conformer": "5", "shape": "C1-C2-C3-C4 -179°; C2-C3-C4-S5 54°; C3-C4-S5-H21 163°; C3 on C4 equatorial; S5 on C4 axial; C10 on C9 equatorial; C12 on C13 equatorial", "delta_e_kj_per_mol": 4.86}

**CCC[C@@]1(S)CNC[C@H]2CNC[C@H]21**

{"conformer": "1", "shape": "C1-C2-C3-C4 179°; C2-C3-C4-S5 63°; C3-C4-S5-H21 -179°; C3 on C4 equatorial; S5 on C4 axial; C10 on C9 equatorial; C12 on C13 axial", "delta_e_kj_per_mol": 0.00}
{"conformer": "2", "shape": "C1-C2-C3-C4 178°; C2-C3-C4-S5 -58°; C3-C4-S5-H21 -161°; C3 on C4 equatorial; S5 on C4 axial; C10 on C9 equatorial; C12 on C13 axial", "delta_e_kj_per_mol": 1.61}
{"conformer": "3", "shape": "C1-C2-C3-C4 72°; C2-C3-C4-S5 48°; C3-C4-S5-H21 53°; C3 on C4 equatorial; S5 on C4 axial; C10 on C9 equatorial; C12 on C13 axial", "delta_e_kj_per_mol": 6.94}
{"conformer": "4", "shape": "C1-C2-C3-C4 -174°; C2-C3-C4-S5 -164°; C3-C4-S5-H21 55°; C3 on C4 equatorial; S5 on C4 axial; C10 on C9 equatorial; C12 on C13 axial", "delta_e_kj_per_mol": 8.55}
{"conformer": "5", "shape": "C1-C2-C3-C4 -65°; C2-C3-C4-S5 -49°; C3-C4-S5-H21 67°; C3 on C4 equatorial; S5 on C4 axial; C10 on C9 equatorial; C12 on C13 axial", "delta_e_kj_per_mol": 8.82}